# Proton affinities (calculated, gas phase, 298.15 K, from a machine-learned potential, ±2 kJ/mol)

## C=CC=CC(=O)CN

| ion formed | atom | proton affinity (kJ/mol) |
| --- | --- | --- |
| C=CC=CC(=O)C[NH3+] | N | 931 |
| C=CC=CC(=[OH+])CN | O | 916 |

## C=CC1CCC(=O)C(C)C1

| ion formed | atom | proton affinity (kJ/mol) |
| --- | --- | --- |
| C=CC1CCC(=[OH+])C(C)C1 | O | 848 |

## CS(=O)(=O)C1C=CC=CC1=O

| ion formed | atom | proton affinity (kJ/mol) |
| --- | --- | --- |
| CS(=O)(=O)C1C=CC=CC1=[OH+] | O | 864 |